## Isomers, calculated (gas phase, 298.15 K)

### C11H17NSSi (±0.03 eV)

isomer	ΔH relative to the lowest isomer listed (eV)
C[Si](C)(C)[C@@H]1CCc2nccc(S)c21	0.000
C[Si](C)(C)C(=S)Cc1ccc(N)cc1	0.514

### C14H11ClS (±0.011 eV)

isomer	ΔH relative to the lowest isomer listed (eV)
S/C=C/c1cccc(-c2ccc(Cl)cc2)c1	0.000
S/C=C\c1cccc(-c2ccc(Cl)cc2)c1	0.007

### C7H10N3OP (±0.01 eV)

isomer	ΔH relative to the lowest isomer listed (eV)
CP(C)/C(=N\O)c1cccnn1	0.000
CP(C)/C(=N/O)c1cccnn1	0.025

### C14H18N2O2 (±0.012 eV)

isomer	ΔH relative to the lowest isomer listed (eV)
O=C[C@@H]1CNCCC[C@@H]1NC(=O)c1ccccc1	0.000
O=C[C@@H]1CNCCC[C@H]1NC(=O)c1ccccc1	0.110

### C7H10O4S (±0.01 eV)

isomer	ΔH relative to the lowest isomer listed (eV)
COC(=O)/C=C\[C@@H](C=O)[S@](C)=O	0.000
COC(=O)/C=C/[C@@H](C=O)[S@](C)=O	0.011
COC(=O)/C=C/[C@@H](C=O)[S@@](C)=O	0.018
COC(=O)/C=C\[C@@H](C=O)[S@@](C)=O	0.026

### C6H9NO5S (±0.01 eV)

isomer	ΔH relative to the lowest isomer listed (eV)
CS(=O)(=O)/C=N/C(=O)CCC(=O)O	0.000
CS(=O)(=O)/C=N\C(=O)CCC(=O)O	0.031

### C9H15NO2 (±0.01 eV)

isomer	ΔH relative to the lowest isomer listed (eV)
CCC/C=C/C(=O)CNC(C)=O	0.000
CCC/C=C\C(=O)CNC(C)=O	0.081

### C17H22N2O2S (±0.014 eV)

isomer	ΔH relative to the lowest isomer listed (eV)
COC(=O)c1ccc(/N=N/[C@@]23CCCC[C@H]2CSCC3)cc1	0.000
COC(=O)c1ccc(/N=N/[C@@]23CCCC[C@@H]2CSCC3)cc1	0.069